# Conformers (calculated, gas phase, atoms numbered as in the SMILES, hydrogens last, from a machine-learned potential, ±0.1 kcal/mol)

## CC(C)(C)[C@H]1OCC[C@H]2CCC[C@H]21

conformer: shape, relative energy (kcal/mol)
- 1: C1-C2-C5-O6 -175°; C2 on C5 equatorial; C10 on C9 equatorial; C12 on C13 axial, 0.00
- 2: C1-C2-C5-O6 -52°, 4.39
- 3: C1-C2-C5-O6 59°, 6.15

## CC(C)(C)[C@H]1OCC[C@H]2CCC[C@@H]21

- 1: C1-C2-C5-O6 169°; C2 on C5 equatorial; C10 on C9 equatorial; C12 on C13 equatorial, 0.00
- 2: C1-C2-C5-O6 178°, 5.40

## CC(C)(C)[C@H]1OCC[C@@H]2CCC[C@H]21

- 1: C1-C2-C5-O6 -87°; C2 on C5 axial; C10 on C9 equatorial; C12 on C13 equatorial, 0.00
- 2: C1-C2-C5-O6 54°, 1.32
- 3: C1-C2-C5-O6 -61°, 2.24